## Geometry, computed (isolated molecules, Å, at the energy minimum)

### CC(=O)N[C@H]1CC[C@@H](F)[C@@H]1S(N)(=O)=O, C7H13FN2O3S

Rotational constants (GHz): 0.776, 0.539, 0.387

27
CC(=O)N[C@H]1CC[C@@H](F)[C@@H]1S(N)(=O)=O
H 0.67 -2.05 0.42
H 2.34 -0.88 -0.57
C 0.57 0.06 0.24
N 0.20 -1.23 0.78
H -1.93 -3.11 1.95
H 1.98 2.13 -0.93
H -0.20 -3.50 1.86
C -0.93 -2.79 2.25
H -2.01 1.02 1.18
H -0.90 -2.79 3.34
C 2.07 1.12 -1.32
O -1.94 2.20 -1.96
F 1.04 -0.38 -2.82
O -0.41 2.88 -0.12
H 2.96 1.06 -1.94
C -0.71 -1.38 1.77
H 2.69 0.35 0.65
H -3.13 0.94 -0.09
C 2.04 0.10 -0.19
S -1.26 1.91 -0.74
H 0.39 0.79 1.02
O -1.33 -0.44 2.24
C -0.23 0.47 -1.03
C 0.82 0.79 -2.10
H -0.89 -0.32 -1.39
N -2.38 1.46 0.33
H 0.50 1.55 -2.81

### CC(=O)N[C@H]1CC[C@H](F)CSC1, C8H14FNOS

Rotational constants (GHz): 1.785, 0.410, 0.372

26
CC(=O)N[C@H]1CC[C@H](F)CSC1
C -0.87 2.70 -0.44
H 1.21 2.23 -0.74
H -0.30 -4.32 1.31
H 0.26 2.43 -2.19
C -0.07 -4.05 0.28
C 0.71 -2.76 0.29
H 0.42 0.12 -2.25
C -0.88 2.56 1.06
H 0.03 2.98 1.48
N 0.08 -1.69 -0.25
S -1.07 0.86 1.65
H 0.82 -0.54 1.93
C 0.67 -0.36 -0.20
H 1.28 1.05 1.34
H -0.89 -1.76 -0.49
C 0.56 0.23 1.21
C 0.24 1.99 -1.19
H -1.73 3.12 1.47
H -1.84 2.40 -0.85
C 0.03 0.48 -1.30
H -1.05 0.29 -1.31
H -0.99 -3.99 -0.29
H 0.56 -4.84 -0.14
F -0.75 4.07 -0.70
O 1.84 -2.69 0.75
H 1.73 -0.49 -0.40

### CC(=O)N[C@H]1CC[C@@H](F)CSC1, C8H14FNOS

Rotational constants (GHz): 1.588, 0.423, 0.364

26
CC(=O)N[C@H]1CC[C@@H](F)CSC1
C -0.17 -0.43 0.27
H 0.32 -0.23 -1.83
C 0.27 0.93 0.80
H -1.80 1.42 1.17
H -2.06 3.37 -0.10
H 2.79 -3.03 0.93
C 0.67 -2.72 0.52
C -0.87 1.94 0.95
O -0.45 -3.19 0.41
H 1.85 -1.05 0.53
H 1.69 -4.31 1.49
H -0.67 2.60 1.80
H -1.49 2.87 -2.35
N 0.90 -1.38 0.49
H 1.07 1.34 0.18
S -1.91 0.62 -1.72
H -0.01 2.05 -1.88
H -1.03 -0.77 0.85
F -0.13 3.85 -0.24
H -0.89 -1.47 -1.45
C -1.11 2.85 -0.24
C -1.05 2.20 -1.61
H 2.05 -4.16 -0.23
C -0.56 -0.46 -1.21
H 0.71 0.76 1.78
C 1.89 -3.60 0.69